Computed electron affinities of radicals (gas phase, 298.15 K, ±1.8 kJ/mol):

| radical | anion | electron affinity (kJ/mol) |
| --- | --- | --- |
| CC[N]C(=O)CBr | CC[N-]C(=O)CBr | 289 |
| CCNC(=O)[CH]Br | CCNC(=O)[CH-]Br | 174 |
| O=C[CH]OC=O | O=C[CH-]OC=O | 217 |